Calculated forces (±0.00018 hartree/bohr), one bond to hydrogen stretched or pressed. Atoms in the order of the SMILES, hydrogens last

molecule	bond	relaxed length (bohr)	length (bohr)	force on H, away from its neighbour (hartree/bohr)	energy above the relaxed shape (hartree)
C=CC/C=C\C(=C)C#N	C3–H14	2.067	2.482	-0.0736	0.0188